Reaction energies (calculated, gas phase, 298.15 K, machine-learned potential, ±0.7 kcal/mol)

reaction,reaction enthalpy (kcal/mol),Gibbs energy of reaction (kcal/mol)
C=CC(O)OC(=O)CNC(C)=O + O ⇌ C=CC(O)OC(=O)CN + CC(=O)O,5.1,3.5
C=CC(O)OC(=O)CNC(C)=O + ClCl ⇌ C=CC(O)OC(=O)CNC(=O)CCl + Cl,-26.5,-25.2
C=CC(O)OC(=O)CNC(C)=O + ClCl ⇌ C=CC(O)(Cl)OC(=O)CNC(C)=O + Cl,-27.4,-26.3
C=CC(O)OC(=O)CNC(C)=O + Br ⇌ CC(=O)NCC(=O)OC(O)C(C)Br,-18.6,-7.3
C=CC1CC=CCC1 + BrBr ⇌ BrCC(Br)C1CC=CCC1,-30.1,-18.4
C=CC1CC=CCC1 + C ⇌ C=C + CC1CC=CCC1,4.8,4.1
C=CC1CC=CCC1 + O ⇌ CC(O)C1CC=CCC1,-11.8,-0.4
C=CC1CC=CCC1 + Cl ⇌ C=CC1CCCC(Cl)C1,-16.4,-5.4
CCc1ccccc1NC(C)=O + O[N+](=O)[O-] ⇌ CCc1ccc([N+](=O)[O-])cc1NC(C)=O + O,-30.5,-29.1
CCc1ccccc1NC(C)=O + ClCl ⇌ CCc1ccc(Cl)cc1NC(C)=O + Cl,-29.4,-29.0
CCc1ccccc1NC(C)=O + ClCl ⇌ CCc1c(Cl)cccc1NC(C)=O + Cl,-29.4,-28.8
CCc1ccccc1NC(C)=O + ClCl ⇌ CC(=O)Nc1ccccc1C(C)Cl + Cl,-31.3,-30.2
Cc1cccc(NC(=O)CC2CC2)c1 + [H][H] ⇌ CCCCC(=O)Nc1cccc(C)c1,-35.9,-28.0
Cc1cccc(NC(=O)CC2CC2)c1 + O[N+](=O)[O-] ⇌ Cc1cc(NC(=O)CC2CC2)cc([N+](=O)[O-])c1 + O,-31.3,-29.7
Cc1cccc(NC(=O)CC2CC2)c1 + ClCl ⇌ Cc1cc(NC(=O)CC2CC2)ccc1Cl + Cl,-30.1,-28.9
Cc1cccc(NC(=O)CC2CC2)c1 + C ⇌ CC(=O)Nc1cccc(C)c1 + CC1CC1,3.7,0.6
Cn1cncn1 + ClCl ⇌ Cn1cnc(Cl)n1 + Cl,-26.9,-26.4
Cn1cncn1 + O[N+](=O)[O-] ⇌ Cn1ncnc1[N+](=O)[O-] + O,-21.2,-19.6
Cn1cncn1 + ClCl ⇌ ClCn1cncn1 + Cl,-25.9,-25.4
Cn1cncn1 + ClCl ⇌ Cn1ncnc1Cl + Cl,-26.6,-26.4
CC(C)CC(=O)Cc1ccccc1 + ClCl ⇌ CC(C)CC(=O)Cc1ccc(Cl)cc1 + Cl,-29.3,-28.7
CC(C)CC(=O)Cc1ccccc1 + O ⇌ CC(C)CC(O)(O)Cc1ccccc1,-4.1,7.7
CC(C)CC(=O)Cc1ccccc1 + C#N ⇌ CC(C)CC(O)(C#N)Cc1ccccc1,-10.8,0.8
CC(C)CC(=O)Cc1ccccc1 + O[N+](=O)[O-] ⇌ CC(C)CC(=O)Cc1ccccc1[N+](=O)[O-] + O,-29.2,-27.2
CC(=O)NCSCc1ccc(F)cc1 + O ⇌ CC(=O)O + NCSCc1ccc(F)cc1,6.3,4.1
CC(=O)NCSCc1ccc(F)cc1 + O[N+](=O)[O-] ⇌ CC(=O)NCSCc1ccc(F)cc1[N+](=O)[O-] + O,-27.3,-25.8
CC(=O)NCSCc1ccc(F)cc1 + ClCl ⇌ CC(=O)NCSC(Cl)c1ccc(F)cc1 + Cl,-26.5,-26.2
CC(=O)NCSCc1ccc(F)cc1 + C ⇌ CC + O=CNCSCc1ccc(F)cc1,10.2,9.4
CNC1CCC(CC(=O)c2cccnn2)C1 + CN ⇌ CN=C(CC1CCC(NC)C1)c1cccnn1 + O,-1.8,-0.7
CNC1CCC(CC(=O)c2cccnn2)C1 + ClCl ⇌ CNC1CCC(CC(=O)c2cc(Cl)cnn2)C1 + Cl,-27.6,-27.5
CNC1CCC(CC(=O)c2cccnn2)C1 + CO ⇌ CNC1CCC(CC(O)(OC)c2cccnn2)C1,-9.3,3.7
CNC1CCC(CC(=O)c2cccnn2)C1 + O[N+](=O)[O-] ⇌ CNC1CCC(CC(=O)c2ccc([N+](=O)[O-])nn2)C1 + O,-24.0,-22.8
CC(C)(CBr)C(N)=O + O ⇌ CC(C)(CBr)C(=O)O + N,1.1,1.1
CC(C)(CBr)C(N)=O + C ⇌ CC + CC(CBr)C(N)=O,4.3,2.7
CC(C)(CBr)C(N)=O + Cl ⇌ CC(C)(CCl)C(N)=O + Br,2.2,2.1
CC(C)(CBr)C(N)=O + ClCl ⇌ CC(CCl)(CBr)C(N)=O + Cl,-26.7,-25.8
CC(=O)Oc1nc(Br)cs1 + O[N+](=O)[O-] ⇌ CC(=O)Oc1nc(Br)c([N+](=O)[O-])s1 + O,-20.7,-19.3
CC(=O)Oc1nc(Br)cs1 + Cl ⇌ CC(=O)Oc1nc(Cl)cs1 + Br,0.9,0.9
CC(=O)Oc1nc(Br)cs1 + O ⇌ CC(=O)O + Oc1nc(Br)cs1,-6.7,-7.8
CC(=O)Oc1nc(Br)cs1 + ClCl ⇌ O=C(CCl)Oc1nc(Br)cs1 + Cl,-21.9,-21.0
ON=Cc1nccnn1 + O[N+](=O)[O-] ⇌ O=[N+]([O-])c1cnc(C=NO)nn1 + O,-21.8,-21.4
ON=Cc1nccnn1 + C ⇌ C=NO + Cc1nccnn1,3.2,0.0
ON=Cc1nccnn1 + ClCl ⇌ ON=Cc1nncc(Cl)n1 + Cl,-29.9,-30.3
ON=Cc1nccnn1 + ClCl ⇌ ON=Cc1ncc(Cl)nn1 + Cl,-28.1,-28.3
C1CC2CSCNC2O1 + ClCl ⇌ ClC1NC2OCCC2CS1 + Cl,-28.8,-28.4
C1CC2CSCNC2O1 + ClCl ⇌ ClC1CC2CSCNC2O1 + Cl,-35.1,-34.6
C1CC2CSCNC2O1 + OO ⇌ O=S1CNC2OCCC2C1 + O,-53.8,-52.6